## Bonds broken and formed (computed, gas phase, 298.15 K, bond dissociation enthalpies in kcal/mol, machine-learned potential, ±0.5 kcal/mol)

CSc1csc(F)n1 + N (ammonia) -> CSc1csc(N)n1 + F (hydrogen fluoride)
Broken: C-F in CSc1csc(F)n1 122.4, N-H in N (ammonia) 107.2
Formed: C-N in CSc1csc(N)n1 105.6, F-H in F (hydrogen fluoride) 136.3
ΔH = 229.6 - 241.9 = -12.3 kcal/mol